Reaction thermochemistry, computed (isolated molecules, 298.15 K, ±0.6 kcal/mol)

| reaction | ΔH (kcal/mol) |
| --- | --- |
| O=C(CS)OCCBr ⇌ C=COC(=O)CS + hydrogen bromide (Br) | 16.1 |
| CC(Cl)OC(=O)CS ⇌ C=COC(=O)CS + hydrogen chloride (Cl) | 17.4 |
| CSCC(=O)OCCBr ⇌ C=COC(=O)CSC + hydrogen bromide (Br) | 16.3 |
| CSCC(=O)OC1CC=CCC1 ⇌ C=COC(=O)CSC + 1,3-butadiene (C=CC=C) | 42.4 |
| CC(O)OC(=O)C[N+](=O)[O-] ⇌ C=COC(=O)C[N+](=O)[O-] + water (O) | 21.3 |
| CC(Cl)OC(=O)C[N+](=O)[O-] ⇌ C=COC(=O)C[N+](=O)[O-] + hydrogen chloride (Cl) | 17.3 |
| ethylacetylene (C#CCC) + CCOC=O ⇌ C#CCC(=O)OCC + methane (C) | -6.3 |
| C#CCC(=O)OCCCl + hydrogen chloride (Cl) ⇌ C#CCC(=O)OCC + chlorine (ClCl) | 26.9 |
| carboxymethylacetylene (C#CCC(=O)O) + N#CCO ⇌ C#CCC(=O)OCC#N + water (O) | -2.0 |
| C#CC(Cl)C(=O)OCC#N + hydrogen chloride (Cl) ⇌ C#CCC(=O)OCC#N + chlorine (ClCl) | 21.6 |
| carboxymethylacetylene (C#CCC(=O)O) + ethanolamine (NCCO) ⇌ C#CCC(=O)OCCN + water (O) | -3.0 |
| C#CCC(=O)OCC(N)Cl + hydrogen chloride (Cl) ⇌ C#CCC(=O)OCCN + chlorine (ClCl) | 34.3 |
| propyne (C#CC) + CC(=O)OCCO ⇌ C#CCC(=O)OCCO + methane (C) | 1.3 |
| carboxymethylacetylene (C#CCC(=O)O) + ethylene glycol (OCCO) ⇌ C#CCC(=O)OCCO + water (O) | -4.0 |
| propyne (C#CC) + CC(=O)OCN ⇌ C#CCC(=O)OCN + methane (C) | 1.4 |
| C=CCC(=O)OCN ⇌ C#CCC(=O)OCN + hydrogen ([H][H]) | 43.8 |
| ethylacetylene (C#CCC) + O=COCO ⇌ C#CCC(=O)OCO + methane (C) | -6.8 |
| carboxymethylacetylene (C#CCC(=O)O) + OCO ⇌ C#CCC(=O)OCO + water (O) | -3.5 |
| acetylene (C#C) + CCC(=O)OCOC ⇌ C#CCC(=O)OCOC + methane (C) | -3.1 |
| C#CC(Cl)C(=O)OCOC + hydrogen chloride (Cl) ⇌ C#CCC(=O)OCOC + chlorine (ClCl) | 23.0 |
| ethylacetylene (C#CCC) + CSCOC=O ⇌ C#CCC(=O)OCSC + methane (C) | -7.2 |
| acetylene (C#C) + CCC(=O)OCSC ⇌ C#CCC(=O)OCSC + methane (C) | -3.5 |
| C#CCCC(=O)OCCl + hydrogen chloride (Cl) ⇌ C#CCCC(=O)OC + chlorine (ClCl) | 26.8 |
| C#CCC(Cl)C(=O)OC + hydrogen chloride (Cl) ⇌ C#CCCC(=O)OC + chlorine (ClCl) | 25.2 |